**Computed heats of reaction (isolated molecules, 298.15 K, ±3 kJ/mol)**

| reaction | type | reaction enthalpy (kJ/mol) |
| --- | --- | --- |
| COc1coc(C(C)=O)n1 + chlorine, ClCl ⇌ COc1coc(C(=O)CCl)n1 + hydrogen chloride, Cl | chlorination of a saturated carbon | -97 |
| COc1coc(C(C)=O)n1 + hydrogen cyanide, C#N ⇌ COc1coc(C(C)(O)C#N)n1 | addition of hydrogen cyanide to the carbonyl group | -36 |
| COc1coc(C(C)=O)n1 + hydrogen, [H][H] ⇌ COc1coc(C(C)O)n1 | hydrogenation of the C=O bond | -65 |
| COc1coc(C(C)=O)n1 + methanol, CO ⇌ COc1coc(C(C)(O)OC)n1 | addition of methanol to the carbonyl group | -38 |
| COc1coc(C(F)(F)F)n1 + methane, C ⇌ COc1coc(C)n1 + fluoroform, FC(F)F | exchange of groups with methane | -18 |
| COc1coc(C(F)(F)F)n1 + nitric acid, O[N+](=O)[O-] ⇌ COc1nc(C(F)(F)F)oc1[N+](=O)[O-] + water, O | nitration of the aromatic ring with nitric acid | -87 |
| COc1coc(C(F)(F)F)n1 + chlorine, ClCl ⇌ FC(F)(F)c1nc(OCCl)co1 + hydrogen chloride, Cl | chlorination of a saturated carbon | -123 |
| COc1coc(C(F)(F)F)n1 + chlorine, ClCl ⇌ COc1nc(C(F)(F)F)oc1Cl + hydrogen chloride, Cl | chlorination of the aromatic ring | -101 |
| COc1coc(C)n1 + chlorine, ClCl ⇌ COc1coc(CCl)n1 + hydrogen chloride, Cl | chlorination of a saturated carbon | -101 |
| COc1coc(C)n1 + chlorine, ClCl ⇌ Cc1nc(OCCl)co1 + hydrogen chloride, Cl | chlorination of a saturated carbon | -128 |
| COc1coc(C)n1 + nitric acid, O[N+](=O)[O-] ⇌ COc1nc(C)oc1[N+](=O)[O-] + water, O | nitration of the aromatic ring with nitric acid | -103 |
| COc1coc(C)n1 + chlorine, ClCl ⇌ COc1nc(C)oc1Cl + hydrogen chloride, Cl | chlorination of the aromatic ring | -104 |
| COc1coc(C2CC2)n1 + nitric acid, O[N+](=O)[O-] ⇌ COc1nc(C2CC2)oc1[N+](=O)[O-] + water, O | nitration of the aromatic ring with nitric acid | -105 |
| COc1coc(C2CC2)n1 + chlorine, ClCl ⇌ COc1coc(C2CC2Cl)n1 + hydrogen chloride, Cl | chlorination of a saturated carbon | -115 |
| COc1coc(C2CC2)n1 + hydrogen, [H][H] ⇌ CCCc1nc(OC)co1 | opening of the three-membered ring with hydrogen | -147 |
| COc1coc(C2CC2)n1 + hydrogen, [H][H] ⇌ COc1coc(C(C)C)n1 | opening of the three-membered ring with hydrogen | -152 |
| COc1coc(C=O)n1 + hydrogen cyanide, C#N ⇌ COc1coc(C(O)C#N)n1 | addition of hydrogen cyanide to the carbonyl group | -46 |
| COc1coc(C=O)n1 + nitric acid, O[N+](=O)[O-] ⇌ COc1nc(C=O)oc1[N+](=O)[O-] + water, O | nitration of the aromatic ring with nitric acid | -87 |
| COc1coc(C=O)n1 + water, O ⇌ COc1coc(C(O)O)n1 | hydration of the carbonyl group | -25 |
| COc1coc(C=O)n1 + hydroxylamine, NO ⇌ COc1coc(C=NO)n1 + water, O | oxime formation | -61 |
| COc1coc(CN)n1 + nitric acid, O[N+](=O)[O-] ⇌ COc1nc(CN)oc1[N+](=O)[O-] + water, O | nitration of the aromatic ring with nitric acid | -101 |
| COc1coc(CN)n1 + chlorine, ClCl ⇌ COc1nc(CN)oc1Cl + hydrogen chloride, Cl | chlorination of the aromatic ring | -103 |
| COc1coc(CN)n1 + chlorine, ClCl ⇌ COc1coc(C(N)Cl)n1 + hydrogen chloride, Cl | chlorination of a saturated carbon | -133 |
| COc1coc(CN)n1 + methane, C ⇌ methylamine, CN + COc1coc(C)n1 | exchange of groups with methane | 15 |
| COc1coc(Cc2ccccc2)n1 + chlorine, ClCl ⇌ COc1nc(Cc2ccccc2)oc1Cl + hydrogen chloride, Cl | chlorination of the aromatic ring | -104 |
| COc1coc(Cc2ccccc2)n1 + methane, C ⇌ COc1coc(C)n1 + toluene, Cc1ccccc1 | exchange of groups with methane | 7 |
| COc1coc(Cc2ccccc2)n1 + nitric acid, O[N+](=O)[O-] ⇌ COc1coc(Cc2ccccc2[N+](=O)[O-])n1 + water, O | nitration of the aromatic ring with nitric acid | -121 |
| COc1coc(Cc2ccccc2)n1 + chlorine, ClCl ⇌ COc1coc(Cc2cccc(Cl)c2)n1 + hydrogen chloride, Cl | chlorination of the aromatic ring | -123 |
| COc1coc(N)n1 + chlorine, ClCl ⇌ COc1nc(N)oc1Cl + hydrogen chloride, Cl | chlorination of the aromatic ring | -102 |
| COc1coc(N)n1 + chlorine, ClCl ⇌ Nc1nc(OCCl)co1 + hydrogen chloride, Cl | chlorination of a saturated carbon | -128 |
| COc1coc(N)n1 + nitric acid, O[N+](=O)[O-] ⇌ COc1nc(N)oc1[N+](=O)[O-] + water, O | nitration of the aromatic ring with nitric acid | -110 |
| COc1coc(SC)n1 + nitric acid, O[N+](=O)[O-] ⇌ COc1nc(SC)oc1[N+](=O)[O-] + water, O | nitration of the aromatic ring with nitric acid | -101 |
| COc1coc(SC)n1 + chlorine, ClCl ⇌ COc1coc(SCCl)n1 + hydrogen chloride, Cl | chlorination of a saturated carbon | -104 |
| COc1coc(SC)n1 + hydrogen peroxide, OO ⇌ COc1coc(S(C)=O)n1 + water, O | oxidation of the sulfur atom with hydrogen peroxide | -181 |
| COc1coc(SC)n1 + chlorine, ClCl ⇌ COc1nc(SC)oc1Cl + hydrogen chloride, Cl | chlorination of the aromatic ring | -102 |
| COc1coc([N+](=O)[O-])n1 + chlorine, ClCl ⇌ O=[N+]([O-])c1nc(OCCl)co1 + hydrogen chloride, Cl | chlorination of a saturated carbon | -121 |
| COc1coc([N+](=O)[O-])n1 + nitric acid, O[N+](=O)[O-] ⇌ COc1nc([N+](=O)[O-])oc1[N+](=O)[O-] + water, O | nitration of the aromatic ring with nitric acid | -81 |
| COc1coc([N+](=O)[O-])n1 + chlorine, ClCl ⇌ COc1nc([N+](=O)[O-])oc1Cl + hydrogen chloride, Cl | chlorination of the aromatic ring | -100 |
| COc1coc([N+](=O)[O-])n1 + 3 hydrogen, [H][H] ⇌ COc1coc(N)n1 + 2 water, O | reduction of the nitro group with hydrogen | -522 |
| COc1cocn1 + chlorine, ClCl ⇌ ClCOc1cocn1 + hydrogen chloride, Cl | chlorination of a saturated carbon | -126 |
| COc1cocn1 + chlorine, ClCl ⇌ COc1coc(Cl)n1 + hydrogen chloride, Cl | chlorination of the aromatic ring | -108 |
| COc1cocn1 + nitric acid, O[N+](=O)[O-] ⇌ COc1coc([N+](=O)[O-])n1 + water, O | nitration of the aromatic ring with nitric acid | -84 |
| COc1cocn1 + chlorine, ClCl ⇌ COc1ncoc1Cl + hydrogen chloride, Cl | chlorination of the aromatic ring | -103 |
| COc1nc(-c2ccccc2)co1 + chlorine, ClCl ⇌ COc1nc(-c2ccccc2)c(Cl)o1 + hydrogen chloride, Cl | chlorination of the aromatic ring | -106 |
| COc1nc(-c2ccccc2)co1 + chlorine, ClCl ⇌ ClCOc1nc(-c2ccccc2)co1 + hydrogen chloride, Cl | chlorination of a saturated carbon | -117 |
| COc1nc(-c2ccccc2)co1 + nitric acid, O[N+](=O)[O-] ⇌ COc1nc(-c2cccc([N+](=O)[O-])c2)co1 + water, O | nitration of the aromatic ring with nitric acid | -129 |
| COc1nc(-c2ccccc2)co1 + chlorine, ClCl ⇌ COc1nc(-c2cccc(Cl)c2)co1 + hydrogen chloride, Cl | chlorination of the aromatic ring | -124 |